## Conformers, calculated (isolated molecules, atoms numbered as in the SMILES, hydrogens last, ±0.1 kcal/mol)

### CC(C)[C@@H]1C=CCOO1

conformer  shape              ΔE (kcal/mol)
1          C1-C2-C4-C5 -58°   0.00
2          C1-C2-C4-C5 60°    0.15
3          C1-C2-C4-C5 174°   0.35
4          C1-C2-C4-C5 -174°  0.97

### CP(C)[C@@H]1C=CCOO1

conformer  shape              ΔE (kcal/mol)
1          C1-P2-C4-C5 71°    0.00
2          C1-P2-C4-C5 72°    1.34
3          C1-P2-C4-C5 -73°   1.91
4          C1-P2-C4-C5 -61°   2.34
5          C1-P2-C4-C5 -167°  2.34

### C[Si](C)(C)[C@@H]1C=CCOO1

conformer  shape              ΔE (kcal/mol)
1          C1-Si2-C5-C6 -63°  0.00
2          C1-Si2-C5-C6 177°  1.59

### FC(F)(F)c1ccc([C@@H]2C=CCOO2)cc1

conformer  shape                                ΔE (kcal/mol)
1          F1-C2-C5-C6 164°; C7-C8-C9-C10 55°   0.00
2          F1-C2-C5-C6 -30°; C7-C8-C9-C10 120°  0.47

### FC[C@@H]1C=CCOO1

conformer  shape              ΔE (kcal/mol)
1          F1-C2-C3-C4 -166°  0.00
2          F1-C2-C3-C4 -65°   0.81
3          F1-C2-C3-C4 47°    2.20

### N#C[C@@H]1C=CCOO1

conformer  shape                    ΔE (kcal/mol)
1          differs in other angles  0.00
2          differs in other angles  0.90